Bond lengths and angles, calculated (gas phase, atoms numbered as in the SMILES, hydrogens last):

**C/N=C(/Cc1ccc(C)cc1)C(=O)OC**

bond: length (Å)
C1-N2: 1.453
N2=C3: 1.269
C3-C4: 1.507
C4-C5: 1.509
C5:C6: 1.395
C6:C7: 1.388
C7:C8: 1.396
C8-C9: 1.502
C8:C10: 1.393
C10:C11: 1.392
C3-C12: 1.513
C12=O13: 1.204
C12-O14: 1.341
O14-C15: 1.433
C11:C5: 1.392
C1-H16: 1.089
C1-H17: 1.089
C1-H18: 1.087
C4-H19: 1.090
C4-H20: 1.088
C6-H21: 1.083
C7-H22: 1.082
C9-H23: 1.089
C9-H24: 1.088
C9-H25: 1.091
C10-H26: 1.083
C11-H27: 1.082
C15-H28: 1.087
C15-H29: 1.084
C15-H30: 1.087

angle: value (degrees)
C1-N2-C3: 121.5
N2-C3-C4: 120.1
N2-C3-C12: 124.1
C4-C3-C12: 115.6
C3-C4-C5: 110.9
C4-C5-C6: 119.9
C4-C5-C11: 121.6
C6-C5-C11: 118.4
C5-C6-C7: 120.7
C6-C7-C8: 121.0
C7-C8-C9: 120.8
C7-C8-C10: 118.1
C9-C8-C10: 121.0
C8-C10-C11: 121.0

**N[C@H](CO)[C@H]1CCCCC[C@@]2(N)CCC[C@]3(Cl)N[C@H](Br)[C@]123**

bond: length (Å)
N1-C2: 1.466
C2-C3: 1.523
C3-O4: 1.422
C2-C5: 1.540
C5-C6: 1.546
C6-C7: 1.526
C7-C8: 1.526
C8-C9: 1.531
C9-C10: 1.547
C10-C11: 1.556
C11-N12: 1.464
C11-C13: 1.537
C13-C14: 1.535
C14-C15: 1.538
C15-C16: 1.512
C16-Cl17: 1.833
C16-N18: 1.441
N18-C19: 1.436
C19-Br20: 1.977
C19-C21: 1.571
C21-C5: 1.549
C21-C11: 1.572
C21-C16: 1.588
N1-H22: 1.012
N1-H23: 1.011
C2-H24: 1.099
C3-H25: 1.090
C3-H26: 1.089
O4-H27: 0.959
C5-H28: 1.089
C6-H29: 1.091
C6-H30: 1.090
C7-H31: 1.095
C7-H32: 1.092
C8-H33: 1.095
C8-H34: 1.092
C9-H35: 1.091
C9-H36: 1.090
C10-H37: 1.088
C10-H38: 1.093
N12-H39: 1.013
N12-H40: 1.012
C13-H41: 1.087
C13-H42: 1.092
C14-H43: 1.089
C14-H44: 1.090
C15-H45: 1.090
C15-H46: 1.089
N18-H47: 1.011
C19-H48: 1.084

angle: value (degrees)
N1-C2-C3: 108.9
N1-C2-C5: 115.3
C3-C2-C5: 112.0
C2-C3-O4: 111.1
C2-C5-C6: 109.4
C2-C5-C21: 120.5
C6-C5-C21: 114.3
C5-C6-C7: 111.5
C6-C7-C8: 113.6
C7-C8-C9: 116.8
C8-C9-C10: 115.6
C9-C10-C11: 120.8
C10-C11-N12: 106.7
C10-C11-C13: 106.4

**NC(=O)[C@H]1[C@@H](Br)c2ccccc2[C@H]1O[C@H]1CCC[C@H]2NCC[C@@H]2C1**

bond: length (Å)
N1-C2: 1.353
C2=O3: 1.217
C2-C4: 1.521
C4-C5: 1.536
C5-Br6: 1.966
C5-C7: 1.494
C7:C8: 1.388
C8:C9: 1.391
C9:C10: 1.394
C10:C11: 1.393
C11:C12: 1.389
C12-C13: 1.512
C13-O14: 1.425
O14-C15: 1.432
C15-C16: 1.527
C16-C17: 1.531
C17-C18: 1.532
C18-C19: 1.518
C19-N20: 1.462
N20-C21: 1.463
C21-C22: 1.541
C22-C23: 1.547
C23-C24: 1.524
C13-C4: 1.539
C24-C15: 1.524
C12:C7: 1.394
C23-C19: 1.545
N1-H25: 1.005
N1-H26: 1.008
C4-H27: 1.094
C5-H28: 1.084
C8-H29: 1.081
C9-H30: 1.081
C10-H31: 1.081
C11-H32: 1.082
C13-H33: 1.093
C15-H34: 1.093
C16-H35: 1.091
C16-H36: 1.093
C17-H37: 1.089
C17-H38: 1.090
C18-H39: 1.091
C18-H40: 1.094
C19-H41: 1.097
N20-H42: 1.015
C21-H43: 1.088
C21-H44: 1.091
C22-H45: 1.090
C22-H46: 1.091
C23-H47: 1.094
C24-H48: 1.095
C24-H49: 1.093

angle: value (degrees)
N1-C2-O3: 123.9
N1-C2-C4: 117.0
O3-C2-C4: 119.1
C2-C4-C5: 113.4
C2-C4-C13: 122.6
C5-C4-C13: 105.2
C4-C5-Br6: 113.2
C4-C5-C7: 102.4
Br6-C5-C7: 110.3
C5-C7-C8: 128.5
C5-C7-C12: 110.4
C8-C7-C12: 121.0
C7-C8-C9: 118.5
C8-C9-C10: 120.7

**C=CC[C@H](C=C)C[C@H](C=C)C(=O)OC**

bond: length (Å)
C1=C2: 1.332
C2-C3: 1.496
C3-C4: 1.537
C4-C5: 1.499
C5=C6: 1.332
C4-C7: 1.531
C7-C8: 1.532
C8-C9: 1.503
C9=C10: 1.331
C8-C11: 1.514
C11=O12: 1.206
C11-O13: 1.342
O13-C14: 1.432
C1-H15: 1.082
C1-H16: 1.080
C2-H17: 1.086
C3-H18: 1.094
C3-H19: 1.093
C4-H20: 1.096
C5-H21: 1.087
C6-H22: 1.080
C6-H23: 1.082
C7-H24: 1.093
C7-H25: 1.091
C8-H26: 1.089
C9-H27: 1.084
C10-H28: 1.082
C10-H29: 1.080
C14-H30: 1.087
C14-H31: 1.087
C14-H32: 1.084

angle: value (degrees)
C1-C2-C3: 124.7
C2-C3-C4: 113.0
C3-C4-C5: 110.1
C3-C4-C7: 110.7
C5-C4-C7: 111.0
C4-C5-C6: 125.0
C4-C7-C8: 113.4
C7-C8-C9: 110.8
C7-C8-C11: 109.1
C9-C8-C11: 108.4
C8-C9-C10: 123.8
C8-C11-O12: 124.5
C8-C11-O13: 112.1
O12-C11-O13: 123.4

**C[S@](=O)/C=C\C=C/N**

bond: length (Å)
C1-S2: 1.791
S2=O3: 1.498
S2-C4: 1.764
C4=C5: 1.346
C5-C6: 1.451
C6=C7: 1.357
C7-N8: 1.359
C1-H9: 1.088
C1-H10: 1.088
C1-H11: 1.087
C4-H12: 1.083
C5-H13: 1.087
C6-H14: 1.081
C7-H15: 1.083
N8-H16: 1.013
N8-H17: 1.001

angle: value (degrees)
C1-S2-O3: 105.5
C1-S2-C4: 96.1
O3-S2-C4: 108.3
S2-C4-C5: 122.4
C4-C5-C6: 130.4
C5-C6-C7: 128.8
C6-C7-N8: 130.1

**C[S@](=O)/C=C\C=C\N**

bond: length (Å)
C1-S2: 1.798
S2=O3: 1.483
S2-C4: 1.766
C4=C5: 1.345
C5-C6: 1.442
C6=C7: 1.347
C7-N8: 1.377
C1-H9: 1.089
C1-H10: 1.087
C1-H11: 1.088
C4-H12: 1.084
C5-H13: 1.086
C6-H14: 1.083
C7-H15: 1.083
N8-H16: 1.005
N8-H17: 1.003

angle: value (degrees)
C1-S2-O3: 106.0
C1-S2-C4: 96.1
O3-S2-C4: 107.3
S2-C4-C5: 123.1
C4-C5-C6: 127.2
C5-C6-C7: 120.9
C6-C7-N8: 125.7